Tautomers (computed, gas phase, 298.15 K, machine-learned potential, ±0.5 kcal/mol)

tautomer A	tautomer B	ΔH (A to B) (kcal/mol)	ΔG (A to B) (kcal/mol)	B at equilibrium (%)
O=C(NCF)NCC(F)(F)F	OC(=NCC(F)(F)F)NCF	18.1	18.6	<1
O=C(NCF)NCC(F)(F)F	OC(=NCF)NCC(F)(F)F	14.7	14.8	<1
C#CCOC(=O)C(N)OC(C)=O	C#CCOC(=O)C(N)OC(=C)O	26.2	26.9	<1
C#CCOC(=O)C(N)OC(C)=O	C#CCOC(O)C(=N)OC(C)=O	16.7	17.1	<1
C#CCOC(=O)C(N)OC(C)=O	C#CCOC(O)C(=N)OC(=C)O	39.2	40.3	<1
NCc1cc(S(=O)(=O)c2nncs2)oc1O	NCC1C=C(S(=O)(=O)c2nncs2)OC1=O	-1.2	-2.1	97